Computed conformers (gas phase, atoms numbered as in the SMILES, hydrogens last, from a machine-learned potential, ±0.1 kcal/mol)

**C[C@@H](O)CC(=O)OO**

| conformer | shape | relative energy (kcal/mol) |
| --- | --- | --- |
| 1 | C1-C2-O3-H13 -178°; C1-C2-C4-C5 176°; C2-C4-C5-O6 24°; C4-C5-O7-O8 -178°; C5-O7-O8-H16 -2°; hydrogen bond O3-H···O6 2.12 Å; hydrogen bond O8-H···O6 1.85 Å | 0.00 |
| 2 | C1-C2-O3-H13 69°; C1-C2-C4-C5 -61°; C2-C4-C5-O6 -38°; C4-C5-O7-O8 178°; C5-O7-O8-H16 1°; hydrogen bond O3-H···O6 2.12 Å; hydrogen bond O8-H···O6 1.84 Å | 0.76 |
| 3 | C1-C2-O3-H13 -69°; C1-C2-C4-C5 175°; C2-C4-C5-O6 -50°; C4-C5-O7-O8 178°; C5-O7-O8-H16 2°; hydrogen bond O8-H···O6 1.84 Å | 1.83 |
| 4 | C1-C2-O3-H13 174°; C1-C2-C4-C5 168°; C2-C4-C5-O6 -104°; C4-C5-O7-O8 -176°; C5-O7-O8-H16 -2°; hydrogen bond O8-H···O6 1.84 Å | 2.09 |
| 5 | C1-C2-O3-H13 -52°; C1-C2-C4-C5 65°; C2-C4-C5-O6 -87°; C4-C5-O7-O8 -178°; C5-O7-O8-H16 -1°; hydrogen bond O8-H···O6 1.84 Å | 2.81 |

16
C[C@@H](O)CC(=O)OO conformer 1, 0.00 kcal/mol
C -0.76 -2.22 0.01
C 0.09 -1.01 -0.28
O 0.15 -0.85 -1.68
C -0.50 0.24 0.38
C 0.38 1.43 0.20
O 1.20 1.60 -0.69
O 0.17 2.35 1.15
O 0.99 3.51 0.93
H -0.33 -3.09 -0.49
H -0.80 -2.42 1.08
H -1.77 -2.07 -0.37
H 1.10 -1.16 0.12
H 0.71 -0.09 -1.86
H -1.46 0.46 -0.08
H -0.66 0.08 1.45
H 1.49 3.23 0.13

16
C[C@@H](O)CC(=O)OO conformer 2, 0.76 kcal/mol
C 1.64 0.65 0.46
C 0.94 -0.69 0.67
O 0.32 -0.76 1.94
C -0.05 -1.01 -0.45
C -1.13 0.02 -0.54
O -1.68 0.58 0.38
O -1.46 0.28 -1.82
O -2.53 1.24 -1.89
H 2.34 0.82 1.27
H 0.92 1.47 0.45
H 2.19 0.66 -0.48
H 1.69 -1.48 0.67
H -0.43 -0.15 1.92
H 0.45 -1.09 -1.42
H -0.53 -1.96 -0.23
H -2.66 1.42 -0.93

16
C[C@@H](O)CC(=O)OO conformer 3, 1.83 kcal/mol
C 1.53 0.43 1.64
C 0.53 0.60 0.51
O 1.16 0.96 -0.71
C -0.19 -0.71 0.21
C -1.26 -0.49 -0.81
O -2.12 0.36 -0.78
O -1.19 -1.40 -1.80
O -2.25 -1.20 -2.75
H 2.06 1.37 1.81
H 2.26 -0.33 1.38
H 1.03 0.15 2.56
H -0.22 1.34 0.78
H 1.50 1.86 -0.62
H 0.52 -1.45 -0.15
H -0.67 -1.09 1.11
H -2.68 -0.41 -2.35

16
C[C@@H](O)CC(=O)OO conformer 4, 2.09 kcal/mol
C 1.92 0.93 0.89
C 0.74 0.60 0.01
O 1.27 0.09 -1.20
C -0.18 -0.43 0.69
C -1.48 -0.57 -0.03
O -2.55 -0.12 0.29
O -1.31 -1.24 -1.20
O -2.55 -1.29 -1.93
H 1.58 1.39 1.82
H 2.48 0.03 1.12
H 2.58 1.63 0.37
H 0.16 1.51 -0.19
H 0.55 -0.22 -1.76
H 0.34 -1.39 0.72
H -0.41 -0.11 1.70
H -3.14 -0.82 -1.30

**C[C@@H](O)CC=[N+]=[N-]**

| conformer | shape | relative energy (kcal/mol) |
| --- | --- | --- |
| 1 | C1-C2-O3-H12 175°; C1-C2-C4-C5 -179°; C2-C4-C5-N6 112° | 0.00 |
| 2 | C1-C2-O3-H12 60°; C1-C2-C4-C5 -66°; C2-C4-C5-N6 92° | 0.67 |
| 3 | C1-C2-O3-H12 67°; C1-C2-C4-C5 -64°; C2-C4-C5-N6 -106° | 0.72 |
| 4 | C1-C2-O3-H12 -54°; C1-C2-C4-C5 66°; C2-C4-C5-N6 -94° | 0.88 |
| 5 | C1-C2-O3-H12 -172°; C1-C2-C4-C5 -59°; C2-C4-C5-N6 115° | 1.36 |

15
C[C@@H](O)CC=[N+]=[N-] conformer 1, 0.00 kcal/mol
C -1.94 -0.59 0.47
C -0.53 -0.08 0.66
O 0.24 -1.16 1.16
C 0.06 0.45 -0.65
C 1.47 0.93 -0.49
N 2.45 0.29 -1.06
N 3.29 -0.28 -1.57
H -1.95 -1.39 -0.27
H -2.60 0.21 0.12
H -2.33 -0.98 1.41
H -0.54 0.74 1.39
H 1.15 -0.86 1.21
H 0.04 -0.36 -1.38
H -0.57 1.26 -1.03
H 1.75 1.84 0.02

15
C[C@@H](O)CC=[N+]=[N-] conformer 2, 0.67 kcal/mol
C -0.89 1.22 0.50
C 0.54 0.95 0.08
O 1.38 0.74 1.20
C 0.66 -0.22 -0.90
C 0.29 -1.54 -0.30
N -0.93 -1.98 -0.38
N -2.01 -2.34 -0.46
H -1.31 0.34 1.01
H -1.52 1.44 -0.36
H -0.92 2.06 1.19
H 0.95 1.84 -0.41
H 1.04 -0.02 1.68
H 0.03 -0.02 -1.78
H 1.69 -0.28 -1.25
H 0.99 -2.21 0.17

15
C[C@@H](O)CC=[N+]=[N-] conformer 3, 0.72 kcal/mol
C 1.48 0.72 0.72
C 0.93 -0.01 -0.49
O 1.03 -1.42 -0.34
C -0.52 0.39 -0.81
C -1.48 0.02 0.28
N -2.30 -0.98 0.11
N -3.01 -1.85 -0.06
H 2.51 0.41 0.90
H 1.46 1.80 0.57
H 0.90 0.47 1.61
H 1.54 0.22 -1.36
H 0.44 -1.67 0.38
H -0.82 -0.11 -1.73
H -0.56 1.46 -0.98
H -1.61 0.56 1.20

15
C[C@@H](O)CC=[N+]=[N-] conformer 4, 0.88 kcal/mol
C 1.23 0.82 0.11
C 0.02 0.56 -0.77
O 0.39 0.42 -2.14
C -0.69 -0.73 -0.41
C -1.32 -0.72 0.95
N -0.67 -1.19 1.96
N -0.06 -1.62 2.84
H 0.94 0.92 1.15
H 1.94 -0.01 0.02
H 1.74 1.73 -0.19
H -0.69 1.39 -0.66
H 0.91 1.19 -2.39
H 0.02 -1.56 -0.49
H -1.47 -0.92 -1.16
H -2.28 -0.29 1.18

**C[C@@H](O)COS(C)(=O)=O**

| conformer | shape | relative energy (kcal/mol) |
| --- | --- | --- |
| 1 | C1-C2-O3-H14 -165°; C1-C2-C4-O5 -170°; C2-C4-O5-S6 -59°; C4-O5-S6-C7 -161°; hydrogen bond O3-H···O9 2.19 Å | 0.00 |
| 2 | C1-C2-O3-H14 162°; C1-C2-C4-O5 -59°; C2-C4-O5-S6 -90°; C4-O5-S6-C7 113°; hydrogen bond O3-H···O9 2.22 Å | 0.57 |
| 3 | C1-C2-O3-H14 62°; C1-C2-C4-O5 -48°; C2-C4-O5-S6 -85°; C4-O5-S6-C7 -166°; hydrogen bond O3-H···O9 2.01 Å | 0.62 |
| 4 | C1-C2-O3-H14 176°; C1-C2-C4-O5 -180°; C2-C4-O5-S6 -174°; C4-O5-S6-C7 -179° | 1.49 |

19
C[C@@H](O)COS(C)(=O)=O conformer 1, 0.00 kcal/mol
C 2.35 1.00 1.34
C 1.32 0.56 0.33
O 1.98 -0.20 -0.66
C 0.25 -0.26 1.03
O -0.65 -0.93 0.10
S -1.46 -0.01 -0.89
C -2.72 -1.16 -1.31
O -2.01 1.10 -0.19
O -0.65 0.24 -2.05
H 2.86 0.13 1.76
H 3.10 1.63 0.86
H 1.89 1.56 2.15
H 0.85 1.44 -0.12
H 1.38 -0.26 -1.42
H -0.34 0.35 1.70
H 0.71 -1.09 1.56
H -3.29 -1.38 -0.42
H -3.34 -0.67 -2.06
H -2.25 -2.05 -1.72

19
C[C@@H](O)COS(C)(=O)=O conformer 2, 0.57 kcal/mol
C 1.72 -1.31 -0.50
C 0.22 -1.39 -0.68
O -0.35 -1.52 0.61
C -0.35 -0.20 -1.42
O -0.08 1.05 -0.75
S -1.11 1.61 0.32
C -0.17 1.48 1.80
O -1.31 2.98 0.02
O -2.23 0.71 0.39
H 1.99 -0.40 0.03
H 2.06 -2.17 0.07
H 2.22 -1.31 -1.47
H -0.03 -2.27 -1.29
H -1.28 -1.28 0.57
H -1.42 -0.30 -1.56
H 0.13 -0.09 -2.39
H 0.72 2.09 1.68
H -0.80 1.88 2.59
H 0.07 0.44 1.97

19
C[C@@H](O)COS(C)(=O)=O conformer 3, 0.62 kcal/mol
C -2.07 0.83 -0.63
C -1.77 -0.12 0.52
O -1.76 -1.47 0.10
C -0.51 0.25 1.28
O 0.62 0.52 0.39
S 1.49 -0.70 -0.09
C 2.86 0.20 -0.70
O 1.88 -1.49 1.04
O 0.83 -1.35 -1.19
H -1.30 0.76 -1.39
H -3.02 0.57 -1.07
H -2.11 1.87 -0.28
H -2.57 -0.06 1.26
H -1.06 -1.58 -0.56
H -0.23 -0.53 1.97
H -0.64 1.19 1.81
H 3.31 0.75 0.12
H 3.55 -0.53 -1.11
H 2.50 0.87 -1.48

19
C[C@@H](O)COS(C)(=O)=O conformer 4, 1.49 kcal/mol
C -0.72 1.40 2.57
C 0.09 1.08 1.34
O 1.37 0.65 1.76
C -0.59 0.01 0.52
O 0.26 -0.23 -0.63
S -0.34 -1.22 -1.71
C 1.01 -1.19 -2.83
O -0.46 -2.52 -1.14
O -1.48 -0.61 -2.31
H -0.82 0.50 3.19
H -1.71 1.76 2.31
H -0.21 2.16 3.16
H 0.19 1.98 0.71
H 1.87 0.39 0.99
H -1.57 0.34 0.17
H -0.67 -0.92 1.08
H 1.89 -1.58 -2.34
H 0.72 -1.83 -3.66
H 1.15 -0.17 -3.17

**C[C@@H](O)CP(=O)(O)O**

| conformer | shape | relative energy (kcal/mol) |
| --- | --- | --- |
| 1 | C1-C2-O3-H13 -65°; C1-C2-C4-P5 179°; C2-C4-P5-O6 -59°; C4-P5-O7-H16 122°; C4-P5-O8-H17 -44°; hydrogen bond O8-H···O3 1.91 Å | 0.00 |
| 2 | C1-C2-O3-H13 -62°; C1-C2-C4-P5 -179°; C2-C4-P5-O6 -173°; C4-P5-O7-H16 -34°; C4-P5-O8-H17 -143°; hydrogen bond O7-H···O3 1.86 Å | 0.34 |
| 3 | C1-C2-O3-H13 68°; C1-C2-C4-P5 -62°; C2-C4-P5-O6 -34°; C4-P5-O7-H16 108°; C4-P5-O8-H17 -168°; hydrogen bond O3-H···O6 2.05 Å | 0.97 |
| 4 | C1-C2-O3-H13 178°; C1-C2-C4-P5 170°; C2-C4-P5-O6 173°; C4-P5-O7-H16 120°; C4-P5-O8-H17 -161° | 2.04 |
| 5 | C1-C2-O3-H13 175°; C1-C2-C4-P5 164°; C2-C4-P5-O6 -68°; C4-P5-O7-H16 134°; C4-P5-O8-H17 -155° | 2.20 |

17
C[C@@H](O)CP(=O)(O)O conformer 1, 0.00 kcal/mol
C -2.09 0.07 -0.95
C -0.63 -0.25 -0.70
O 0.21 0.49 -1.60
C -0.20 0.14 0.71
P 1.53 -0.27 1.00
O 1.81 -1.69 0.83
O 1.87 0.29 2.44
O 2.33 0.75 0.10
H -2.73 -0.49 -0.27
H -2.37 -0.20 -1.97
H -2.27 1.13 -0.81
H -0.44 -1.32 -0.83
H 0.03 0.18 -2.49
H -0.36 1.21 0.87
H -0.79 -0.41 1.44
H 2.18 -0.43 3.00
H 1.90 0.80 -0.77

17
C[C@@H](O)CP(=O)(O)O conformer 2, 0.34 kcal/mol
C -0.05 1.86 -1.27
C -0.03 0.44 -0.74
O 1.24 -0.18 -1.03
C -0.20 0.39 0.77
P -0.16 -1.25 1.49
O -0.49 -1.35 2.91
O 1.26 -1.82 1.13
O -1.19 -2.03 0.55
H 0.74 2.44 -0.81
H -1.01 2.32 -1.06
H 0.10 1.87 -2.35
H -0.82 -0.15 -1.21
H 1.36 -0.22 -1.98
H 0.58 0.98 1.25
H -1.17 0.83 1.03
H 1.55 -1.48 0.26
H -1.70 -2.66 1.06

17
C[C@@H](O)CP(=O)(O)O conformer 3, 0.97 kcal/mol
C 0.89 0.69 -1.59
C 0.76 -0.69 -0.96
O 1.87 -1.00 -0.14
C -0.55 -0.89 -0.19
P -0.72 0.23 1.19
O 0.54 0.58 1.86
O -1.79 -0.41 2.18
O -1.52 1.44 0.55
H 0.94 1.46 -0.83
H 0.04 0.90 -2.24
H 1.80 0.73 -2.18
H 0.78 -1.44 -1.75
H 1.83 -0.41 0.62
H -0.56 -1.90 0.23
H -1.42 -0.78 -0.84
H -1.36 -0.73 2.98
H -1.54 2.22 1.12

17
C[C@@H](O)CP(=O)(O)O conformer 4, 2.04 kcal/mol
C -1.79 0.92 1.30
C -0.86 0.56 0.16
O -0.41 1.79 -0.39
C 0.31 -0.30 0.66
P 1.34 -1.03 -0.60
O 2.55 -1.72 -0.17
O 1.65 0.17 -1.62
O 0.27 -1.91 -1.39
H -2.22 0.02 1.74
H -2.59 1.56 0.94
H -1.24 1.45 2.07
H -1.42 -0.00 -0.59
H 0.21 1.59 -1.09
H 0.96 0.31 1.30
H -0.06 -1.13 1.26
H 2.60 0.31 -1.68
H 0.69 -2.59 -1.92

**CC[C@@H](O)CC(=O)O**

| conformer | shape | relative energy (kcal/mol) |
| --- | --- | --- |
| 1 | C1-C2-C3-O4 62°; C2-C3-O4-H15 -177°; C2-C3-C5-C6 180°; C3-C5-C6-O7 11°; C5-C6-O8-H18 -178°; hydrogen bond O4-H···O7 2.09 Å | 0.00 |
| 2 | C1-C2-C3-O4 174°; C2-C3-O4-H15 -176°; C2-C3-C5-C6 -180°; C3-C5-C6-O7 10°; C5-C6-O8-H18 -178°; hydrogen bond O4-H···O7 2.08 Å | 0.59 |
| 3 | C1-C2-C3-O4 176°; C2-C3-O4-H15 69°; C2-C3-C5-C6 -63°; C3-C5-C6-O7 -25°; C5-C6-O8-H18 177°; hydrogen bond O4-H···O7 2.09 Å | 1.45 |
| 4 | C1-C2-C3-O4 59°; C2-C3-O4-H15 177°; C2-C3-C5-C6 167°; C3-C5-C6-O7 -132°; C5-C6-O8-H18 -180° | 2.41 |
| 5 | C1-C2-C3-O4 60°; C2-C3-O4-H15 73°; C2-C3-C5-C6 -52°; C3-C5-C6-O7 122°; C5-C6-O8-H18 179° | 2.77 |

18
CC[C@@H](O)CC(=O)O conformer 1, 0.00 kcal/mol
C 0.68 -2.59 0.30
C -0.36 -1.47 0.25
C 0.27 -0.11 0.02
O 0.92 -0.14 -1.23
C -0.79 0.99 0.05
C -0.21 2.35 -0.16
O 0.92 2.59 -0.52
O -1.10 3.33 0.09
H 0.20 -3.55 0.46
H 1.39 -2.42 1.11
H 1.23 -2.63 -0.64
H -0.92 -1.44 1.19
H -1.07 -1.66 -0.55
H 1.00 0.09 0.81
H 1.35 0.71 -1.34
H -1.52 0.81 -0.74
H -1.34 0.99 1.00
H -0.65 4.16 -0.10

18
CC[C@@H](O)CC(=O)O conformer 2, 0.59 kcal/mol
C -0.15 2.35 -0.32
C 0.96 1.38 0.04
C 0.66 -0.06 -0.32
O 1.84 -0.81 -0.07
C -0.51 -0.62 0.48
C -0.81 -2.05 0.13
O -0.12 -2.77 -0.55
O -1.96 -2.47 0.67
H -1.05 2.17 0.27
H -0.41 2.28 -1.37
H 0.16 3.38 -0.12
H 1.19 1.43 1.11
H 1.88 1.65 -0.49
H 0.41 -0.12 -1.39
H 1.66 -1.71 -0.35
H -1.42 -0.04 0.32
H -0.27 -0.58 1.54
H -2.06 -3.40 0.42

18
CC[C@@H](O)CC(=O)O conformer 3, 1.45 kcal/mol
C -1.07 0.86 -1.59
C -0.78 -0.52 -1.02
C -0.81 -0.58 0.50
O -0.63 -1.90 0.97
C 0.18 0.37 1.17
C 1.61 0.06 0.85
O 2.03 -1.02 0.52
O 2.41 1.13 0.98
H -2.01 1.25 -1.20
H -0.28 1.57 -1.35
H -1.16 0.82 -2.67
H 0.20 -0.88 -1.37
H -1.52 -1.24 -1.38
H -1.81 -0.29 0.83
H 0.29 -2.14 0.77
H 0.08 0.28 2.26
H -0.03 1.41 0.92
H 3.31 0.83 0.79

18
CC[C@@H](O)CC(=O)O conformer 4, 2.41 kcal/mol
C -1.60 1.15 -1.73
C -0.88 1.18 -0.39
C -0.08 -0.08 -0.14
O 0.86 -0.20 -1.19
C 0.61 -0.02 1.23
C 1.16 -1.33 1.70
O 1.01 -1.82 2.79
O 1.90 -1.95 0.74
H -2.29 0.30 -1.78
H -0.89 1.06 -2.55
H -2.18 2.06 -1.88
H -1.60 1.30 0.42
H -0.20 2.03 -0.35
H -0.77 -0.94 -0.15
H 1.40 -0.97 -1.01
H -0.09 0.32 2.00
H 1.43 0.70 1.16
H 2.21 -2.78 1.13

**CC[C@@H](O)CC(=O)OC**

| conformer | shape | relative energy (kcal/mol) |
| --- | --- | --- |
| 1 | C1-C2-C3-O4 -61°; C2-C3-O4-H16 -178°; C2-C3-C5-C6 176°; C3-C5-C6-O7 18°; C5-C6-O8-C9 -178°; hydrogen bond O4-H···O7 2.06 Å | 0.00 |
| 2 | C1-C2-C3-O4 58°; C2-C3-O4-H16 172°; C2-C3-C5-C6 167°; C3-C5-C6-O7 -126°; C5-C6-O8-C9 -179° | 1.57 |
| 3 | C1-C2-C3-O4 175°; C2-C3-O4-H16 75°; C2-C3-C5-C6 -51°; C3-C5-C6-O7 120°; C5-C6-O8-C9 178° | 1.84 |
| 4 | C1-C2-C3-O4 168°; C2-C3-O4-H16 171°; C2-C3-C5-C6 167°; C3-C5-C6-O7 -124°; C5-C6-O8-C9 -179° | 2.12 |
| 5 | C1-C2-C3-O4 65°; C2-C3-O4-H16 -59°; C2-C3-C5-C6 71°; C3-C5-C6-O7 11°; C5-C6-O8-C9 -178° | 2.27 |